Calculated reaction energies (isolated molecules, 298.15 K, ±0.03 eV):

reaction,ΔH (eV),ΔG (eV)
C#Cc1csc(C(N)=O)n1 + C (methane) → C#Cc1csc(C)n1 + NC=O (formamide),0.395,0.264